## Conformers, computed (gas phase, atoms numbered as in the SMILES, hydrogens last, from a machine-learned potential, ±0.4 kJ/mol)

### N#C[C@@](O)(C[SiH3])C(F)F

{"conformer": "1", "shape": "C2-C3-O4-H10 -57°; C2-C3-C5-Si6 -72°; C2-C3-C7-F8 -58°", "delta_e_kj_per_mol": 0.00}
{"conformer": "2", "shape": "C2-C3-O4-H10 -58°; C2-C3-C5-Si6 -164°; C2-C3-C7-F8 -57°", "delta_e_kj_per_mol": 1.83}
{"conformer": "3", "shape": "C2-C3-O4-H10 -58°; C2-C3-C5-Si6 61°; C2-C3-C7-F8 -54°", "delta_e_kj_per_mol": 3.71}
{"conformer": "4", "shape": "C2-C3-O4-H10 -179°; C2-C3-C5-Si6 -73°; C2-C3-C7-F8 174°", "delta_e_kj_per_mol": 4.87}
{"conformer": "5", "shape": "C2-C3-O4-H10 172°; C2-C3-C5-Si6 59°; C2-C3-C7-F8 -63°", "delta_e_kj_per_mol": 8.27}

### N#C[C@@](O)(C[SiH3])C(N)=O

{"conformer": "1", "shape": "C2-C3-O4-H10 -136°; C2-C3-C5-Si6 -75°; C2-C3-C7-N8 -41°; C3-C7-N8-H16 179°; hydrogen bond O4-H···O9 1.97 Å", "delta_e_kj_per_mol": 0.00}
{"conformer": "2", "shape": "C2-C3-O4-H10 -144°; C2-C3-C5-Si6 63°; C2-C3-C7-N8 -33°; C3-C7-N8-H16 17°; hydrogen bond O4-H···O9 2.04 Å", "delta_e_kj_per_mol": 3.25}
{"conformer": "3", "shape": "C2-C3-O4-H10 -30°; C2-C3-C5-Si6 64°; C2-C3-C7-N8 128°; C3-C7-N8-H16 175°", "delta_e_kj_per_mol": 10.29}
{"conformer": "4", "shape": "C2-C3-O4-H10 -30°; C2-C3-C5-Si6 -171°; C2-C3-C7-N8 119°; C3-C7-N8-H16 173°", "delta_e_kj_per_mol": 12.57}
{"conformer": "5", "shape": "C2-C3-O4-H10 -38°; C2-C3-C5-Si6 -69°; C2-C3-C7-N8 135°; C3-C7-N8-H16 173°", "delta_e_kj_per_mol": 12.84}

### N#C[C@@](O)(C[SiH3])[C@H]1CO1

{"conformer": "1", "shape": "C2-C3-O4-H10 -67°; C2-C3-C5-Si6 64°; C2-C3-C7-C8 -12°", "delta_e_kj_per_mol": 0.00}
{"conformer": "2", "shape": "C2-C3-O4-H10 -160°; C2-C3-C5-Si6 -73°; C2-C3-C7-C8 86°; hydrogen bond O4-H···O9 2.15 Å", "delta_e_kj_per_mol": 0.54}
{"conformer": "3", "shape": "C2-C3-O4-H10 -68°; C2-C3-C5-Si6 -161°; C2-C3-C7-C8 -9°", "delta_e_kj_per_mol": 0.95}
{"conformer": "4", "shape": "C2-C3-O4-H10 -161°; C2-C3-C5-Si6 176°; C2-C3-C7-C8 85°; hydrogen bond O4-H···O9 2.17 Å", "delta_e_kj_per_mol": 1.74}

### N#C[C@@](O)(C[SiH3])OC(F)(F)F

{"conformer": "1", "shape": "C2-C3-O4-H12 -55°; C2-C3-C5-Si6 -70°; C2-C3-O7-C8 46°; C3-O7-C8-F9 38°", "delta_e_kj_per_mol": 0.00}
{"conformer": "2", "shape": "C2-C3-O4-H12 -53°; C2-C3-C5-Si6 180°; C2-C3-O7-C8 47°; C3-O7-C8-F9 38°", "delta_e_kj_per_mol": 0.06}
{"conformer": "3", "shape": "C2-C3-O4-H12 -52°; C2-C3-C5-Si6 68°; C2-C3-O7-C8 46°; C3-O7-C8-F9 38°", "delta_e_kj_per_mol": 0.94}
{"conformer": "4", "shape": "C2-C3-O4-H12 -57°; C2-C3-C5-Si6 -70°; C2-C3-O7-C8 -78°; C3-O7-C8-F9 -77°", "delta_e_kj_per_mol": 4.56}
{"conformer": "5", "shape": "C2-C3-O4-H12 170°; C2-C3-C5-Si6 -68°; C2-C3-O7-C8 76°; C3-O7-C8-F9 -162°", "delta_e_kj_per_mol": 6.26}

### N#C[C@@](O)(Cc1ccc(C(F)(F)F)cc1)B(O)O

{"conformer": "1", "shape": "C2-C3-O4-H19 62°; C2-C3-C5-C6 -64°; C3-C5-C6-C7 88°; C8-C9-C10-F11 151°; C2-C3-B16-O17 115°; hydrogen bond O17-H···O4 2.14 Å", "delta_e_kj_per_mol": 0.00}
{"conformer": "2", "shape": "C2-C3-O4-H19 60°; C2-C3-C5-C6 177°; C3-C5-C6-C7 90°; C8-C9-C10-F11 71°; C2-C3-B16-O17 135°; hydrogen bond O17-H···O4 2.18 Å", "delta_e_kj_per_mol": 17.72}
{"conformer": "3", "shape": "C2-C3-O4-H19 60°; C2-C3-C5-C6 175°; C3-C5-C6-C7 89°; C8-C9-C10-F11 161°; C2-C3-B16-O17 137°; hydrogen bond O17-H···O4 2.18 Å", "delta_e_kj_per_mol": 17.78}
{"conformer": "4", "shape": "C2-C3-O4-H19 60°; C2-C3-C5-C6 176°; C3-C5-C6-C7 -87°; C8-C9-C10-F11 -55°; C2-C3-B16-O17 135°; hydrogen bond O17-H···O4 2.18 Å", "delta_e_kj_per_mol": 17.87}
{"conformer": "5", "shape": "C2-C3-O4-H19 -57°; C2-C3-C5-C6 174°; C3-C5-C6-C7 82°; C8-C9-C10-F11 138°; C2-C3-B16-O17 147°", "delta_e_kj_per_mol": 19.98}

### N#C[C@@](O)(Cc1ccc(C(F)(F)F)cc1)C(F)F

{"conformer": "1", "shape": "C2-C3-O4-H19 -64°; C2-C3-C5-C6 63°; C3-C5-C6-C7 -83°; C8-C9-C10-F11 -151°; C2-C3-C16-F17 -175°", "delta_e_kj_per_mol": 0.00}
{"conformer": "2", "shape": "C2-C3-O4-H19 -60°; C2-C3-C5-C6 174°; C3-C5-C6-C7 77°; C8-C9-C10-F11 32°; C2-C3-C16-F17 -59°", "delta_e_kj_per_mol": 0.35}
{"conformer": "3", "shape": "C2-C3-O4-H19 69°; C2-C3-C5-C6 -66°; C3-C5-C6-C7 88°; C8-C9-C10-F11 127°; C2-C3-C16-F17 -176°", "delta_e_kj_per_mol": 0.42}
{"conformer": "4", "shape": "C2-C3-O4-H19 -63°; C2-C3-C5-C6 -58°; C3-C5-C6-C7 95°; C8-C9-C10-F11 93°; C2-C3-C16-F17 69°", "delta_e_kj_per_mol": 3.30}
{"conformer": "5", "shape": "C2-C3-O4-H19 67°; C2-C3-C5-C6 -67°; C3-C5-C6-C7 -90°; C8-C9-C10-F11 -33°; C2-C3-C16-F17 -65°", "delta_e_kj_per_mol": 3.85}